**Bond dissociation enthalpy by substituent, calculated (isolated molecules, 298.15 K, from a machine-learned potential, ±0.02 eV)**

{"substituent": "acetamido", "molecule": "C=CCCCNC(C)=O", "product": "[CH2]CC=C + [CH2]NC(C)=O", "bond_dissociation_enthalpy_ev": 3.643}
{"substituent": "methoxycarbonyl", "molecule": "C=CCCCC(=O)OC", "product": "[CH2]CC=C + [CH2]C(=O)OC", "bond_dissociation_enthalpy_ev": 3.755}
{"substituent": "acetoxy", "molecule": "C=CCCCOC(C)=O", "product": "[CH2]CC=C + [CH2]OC(C)=O", "bond_dissociation_enthalpy_ev": 3.900}
{"substituent": "bromo", "molecule": "C=CCCCBr", "product": "[CH2]CC=C + [CH2]Br", "bond_dissociation_enthalpy_ev": 3.932}
{"substituent": "methylsulfonyl", "molecule": "C=CCCCS(C)(=O)=O", "product": "[CH2]CC=C + [CH2]S(C)(=O)=O", "bond_dissociation_enthalpy_ev": 4.045}

{"substituent": "methoxycarbonyl", "molecule": "COCCC(=O)OC(C)CC(=O)OC", "product": "COCCC([O])=O + C[CH]CC(=O)OC", "bond_dissociation_enthalpy_ev": 3.937}
{"substituent": "difluoromethyl", "molecule": "COCCC(=O)OC(C)CC(F)F", "product": "COCCC([O])=O + C[CH]CC(F)F", "bond_dissociation_enthalpy_ev": 3.945}
{"substituent": "H", "molecule": "COCCC(=O)OC(C)C", "product": "COCCC([O])=O + C[CH]C", "bond_dissociation_enthalpy_ev": 3.948}
{"substituent": "propynyl", "molecule": "CC#CCC(C)OC(=O)CCOC", "product": "CC#CC[CH]C + COCCC([O])=O", "bond_dissociation_enthalpy_ev": 3.970}
{"substituent": "2-hydroxyethyl", "molecule": "COCCC(=O)OC(C)CCCO", "product": "COCCC([O])=O + C[CH]CCCO", "bond_dissociation_enthalpy_ev": 4.021}